Calculated conformers (gas phase, atoms numbered as in the SMILES, hydrogens last, ±0.1 kcal/mol)

O=C1OC[C@@H](c2ccco2)[C@@H]1C(F)(F)F:

| conformer | shape | ΔE (kcal/mol) |
| --- | --- | --- |
| 1 | C4-C5-C6-C7 -117°; C5-C11-C12-F13 -63° | 0.00 |
| 2 | C4-C5-C6-C7 -119°; C5-C11-C12-F13 -56° | 0.93 |
| 3 | C4-C5-C6-C7 127°; C5-C11-C12-F13 56° | 1.07 |
| 4 | C4-C5-C6-C7 61°; C5-C11-C12-F13 175° | 1.69 |

O=C1OC[C@@H](c2ccco2)[C@H]1C(F)(F)F:

| conformer | shape | ΔE (kcal/mol) |
| --- | --- | --- |
| 1 | C4-C5-C6-C7 18°; C5-C11-C12-F13 53° | 0.00 |
| 2 | C4-C5-C6-C7 -135°; C5-C11-C12-F13 -52° | 0.45 |
| 3 | C4-C5-C6-C7 -138°; C5-C11-C12-F13 57° | 0.51 |

O=C1OC[C@@H](c2ccco2)[C@@H]1C1CC1:

| conformer | shape | ΔE (kcal/mol) |
| --- | --- | --- |
| 1 | C4-C5-C6-C7 -120°; C5-C11-C12-C13 83° | 0.00 |
| 2 | C4-C5-C6-C7 -123°; C5-C11-C12-C13 -87° | 0.33 |
| 3 | C4-C5-C6-C7 111°; C5-C11-C12-C13 -158° | 1.01 |
| 4 | C4-C5-C6-C7 -110°; C5-C11-C12-C13 34° | 1.07 |
| 5 | C4-C5-C6-C7 115°; C5-C11-C12-C13 -44° | 1.40 |